# Reaction enthalpies from bond strengths, calculated (gas phase, 298.15 K, bond dissociation enthalpies in kJ/mol, from a machine-learned potential, ±2 kJ/mol)

CCCC(N)(O)c1ccc(C)cc1 + C → CN + CCCC(O)c1ccc(C)cc1: ΔH 59.1 kJ/mol
  broken: N-C in CCCC(N)(O)c1ccc(C)cc1 324.3, C-H in C 438.0
  formed: N-C in CN 352.4, C-H in CCCC(O)c1ccc(C)cc1 350.8